**Conformers, computed (isolated molecules, atoms numbered as in the SMILES, hydrogens last, ±0.1 kcal/mol)**

NC(=O)[C@H]1CCC[C@H](c2ccccc2)N1:

| conformer | shape | relative energy (kcal/mol) |
| --- | --- | --- |
| 1 | H16-N1-C2-O3 -180°; N1-C2-C4-C5 -154°; C7-C8-C9-C10 -59°; C2 on C4 axial; C9 on C8 equatorial | 0.00 |
| 2 | H16-N1-C2-O3 -172°; N1-C2-C4-C5 42°; C7-C8-C9-C10 100°; C2 on C4 axial; C9 on C8 equatorial | 1.27 |
| 3 | H16-N1-C2-O3 174°; N1-C2-C4-C5 -147°; C7-C8-C9-C10 15°; C2 on C4 equatorial; C9 on C8 axial | 1.49 |
| 4 | H16-N1-C2-O3 -8°; N1-C2-C4-C5 -100°; C7-C8-C9-C10 16°; C2 on C4 equatorial; C9 on C8 axial | 2.19 |

NC(=O)[C@H]1CCCCN1:

| conformer | shape | relative energy (kcal/mol) |
| --- | --- | --- |
| 1 | H10-N1-C2-O3 -171°; N1-C2-C4-C5 -100°; C2 on C4 equatorial | 0.00 |
| 2 | H10-N1-C2-O3 6°; N1-C2-C4-C5 -148°; C2 on C4 equatorial | 0.53 |
| 3 | H10-N1-C2-O3 168°; N1-C2-C4-C5 16°; C2 on C4 equatorial | 2.38 |
| 4 | H10-N1-C2-O3 161°; N1-C2-C4-C5 168°; C2 on C4 equatorial | 4.81 |
| 5 | H10-N1-C2-O3 -3°; N1-C2-C4-C5 -109° | 5.26 |

N[C@H]1CCC[C@@H](C=O)N1:

| conformer | shape | relative energy (kcal/mol) |
| --- | --- | --- |
| 1 | H10-N1-C2-C3 173°; C5-C6-C7-O8 -108°; N1 on C2 equatorial; C7 on C6 equatorial | 0.00 |
| 2 | H10-N1-C2-C3 65°; C5-C6-C7-O8 -98°; N1 on C2 equatorial; C7 on C6 equatorial | 0.01 |
| 3 | H10-N1-C2-C3 54°; C5-C6-C7-O8 -13°; N1 on C2 equatorial; C7 on C6 equatorial | 0.27 |
| 4 | H10-N1-C2-C3 -173°; C5-C6-C7-O8 -10°; N1 on C2 equatorial; C7 on C6 equatorial | 0.40 |
| 5 | H10-N1-C2-C3 173°; C5-C6-C7-O8 138°; N1 on C2 equatorial; C7 on C6 equatorial | 2.45 |

N[C@H]1CCC[C@H](N)N1:

| conformer | shape | relative energy (kcal/mol) |
| --- | --- | --- |
| 1 | H9-N1-C2-C3 -71°; C5-C6-N7-H19 70°; N1 on C2 equatorial; N7 on C6 axial | 0.00 |
| 2 | H9-N1-C2-C3 -180°; C5-C6-N7-H19 57°; N1 on C2 axial; N7 on C6 equatorial | 0.16 |
| 3 | H9-N1-C2-C3 -55°; C5-C6-N7-H19 -175°; N1 on C2 axial; N7 on C6 equatorial | 0.86 |
| 4 | H9-N1-C2-C3 -55°; C5-C6-N7-H19 -173°; N1 on C2 equatorial; N7 on C6 axial | 4.35 |
| 5 | H9-N1-C2-C3 175°; C5-C6-N7-H19 56° | 5.10 |